## Proton affinities (computed, isolated molecules, 298.15 K, ±0.4 kcal/mol)

### CCCN=CCCl

ion formed	atom	proton affinity (kcal/mol)
CCC[NH+]=CCCl	N	222.2

### CCCN=CCOC

ion formed	atom	proton affinity (kcal/mol)
CCC[NH+]=CCOC	N	231.8

### CN(C)CN=CCCO

ion formed	atom	proton affinity (kcal/mol)
C[NH+](C)CN=CCCO	N	231.7
CN(C)C[NH+]=CCCO	N	231.5

### CN(C)CN=CCF

ion formed	atom	proton affinity (kcal/mol)
C[NH+](C)CN=CCF	N	229.3
CN(C)C[NH+]=CCF	N	224.3

### CN=CB(O)O

ion formed	atom	proton affinity (kcal/mol)
C[NH+]=CB(O)O	N	221.6
CN=CB(O)[OH2+]	O	176.7

### CN=CBr

ion formed	atom	proton affinity (kcal/mol)
C[NH+]=CBr	N	207.4

### CN=CC#N

ion formed	atom	proton affinity (kcal/mol)
C[NH+]=CC#N	N	199.5
CN=CC#[NH+]	N	184.0

### CN=CC(=O)O

ion formed	atom	proton affinity (kcal/mol)
C[NH+]=CC(=O)O	N	209.8
CN=CC(O)=[OH+]	O	194.4

### CN=CC(=O)OC

ion formed	atom	proton affinity (kcal/mol)
C[NH+]=CC(=O)OC	N	217.4
CN=CC(=[OH+])OC	O	204.9

### CN=CC(C)C

ion formed	atom	proton affinity (kcal/mol)
C[NH+]=CC(C)C	N	226.5

### CN=CC(F)F

ion formed	atom	proton affinity (kcal/mol)
C[NH+]=CC(F)F	N	207.5

### CN=CC1CO1

ion formed	atom	proton affinity (kcal/mol)
C[NH+]=CC1CO1	N	221.5